**Computed electron affinities of radicals (isolated molecules, 298.15 K, machine-learned potential, ±2 kJ/mol)**

radical,anion,electron affinity (kJ/mol)
[O]C(=O)CC(=O)OC(F)(F)F,O=C([O-])CC(=O)OC(F)(F)F,407
O=C(O)[CH]C(=O)OC(F)(F)F,O=C(O)[CH-]C(=O)OC(F)(F)F,377